Computed conformers of c1ncn(CO[C@H]2CCO[C@H]3CCOC[C@@H]32)n1 (isolated molecules, atoms numbered as in the SMILES, hydrogens last, ±0.004 eV):

conformer	shape	ΔE (eV)
1	C3-N4-C5-O6 74°; N4-C5-O6-C7 73°; C5-O6-C7-C8 85°; O6 on C7 equatorial; C12 on C11 equatorial; C15 on C16 equatorial; O10 on C11 equatorial; C7 on C16 equatorial	0.000
2	C3-N4-C5-O6 -76°; N4-C5-O6-C7 -65°; C5-O6-C7-C8 101°; O6 on C7 equatorial; C12 on C11 equatorial; C15 on C16 equatorial; O10 on C11 equatorial; C7 on C16 equatorial	0.005
3	C3-N4-C5-O6 -104°; N4-C5-O6-C7 71°; C5-O6-C7-C8 93°; O6 on C7 equatorial; C12 on C11 equatorial; C15 on C16 equatorial; O10 on C11 equatorial; C7 on C16 equatorial	0.060
4	C3-N4-C5-O6 53°; N4-C5-O6-C7 87°; C5-O6-C7-C8 -57°; O6 on C7 equatorial; C12 on C11 equatorial; C15 on C16 equatorial; O10 on C11 equatorial; C7 on C16 equatorial	0.126
5	C3-N4-C5-O6 12°; N4-C5-O6-C7 167°; C5-O6-C7-C8 69°; O6 on C7 equatorial; C12 on C11 equatorial; C15 on C16 equatorial; O10 on C11 equatorial; C7 on C16 equatorial	0.179